# Computed heats of reaction (isolated molecules, 298.15 K, machine-learned potential, ±0.03 eV)

reaction,heat of reaction (eV),ΔG (eV)
C=C + CSc1cnc(C)cn1 = C=Cc1cnc(SC)cn1 + C,-0.301,-0.239
O=[N+]([O-])c1cnc(CCBr)cn1 = C=Cc1cnc([N+](=O)[O-])cn1 + Br,0.657,0.184
CC + O=CNc1cnc(-c2ccccc2)cn1 = CC(=O)Nc1cnc(-c2ccccc2)cn1 + C,-0.392,-0.382
CC + O=CNc1cnc(Br)cn1 = CC(=O)Nc1cnc(Br)cn1 + C,-0.399,-0.392
CC + O=CNc1cnc(C(=O)O)cn1 = CC(=O)Nc1cnc(C(=O)O)cn1 + C,-0.410,-0.404
CC(C)(C)c1cnc(NC(=O)CCl)cn1 + Cl = CC(=O)Nc1cnc(C(C)(C)C)cn1 + ClCl,1.134,1.082